Relaxed molecules: calculated positions (Å); atoms in the order of the SMILES, hydrogens last

24
C9H9NO5
C -0.426 3.315 0.997
C -1.019 2.021 1.475
O -2.117 1.610 1.253
O -0.067 1.360 2.207
O -0.582 0.093 2.678
C 0.325 -0.883 2.190
C 0.300 -1.020 0.693
C 1.491 -1.131 -0.019
C 1.481 -1.275 -1.400
C 0.256 -1.295 -2.047
N 0.233 -1.433 -3.510
O 1.307 -1.512 -4.089
O -0.859 -1.459 -4.058
C -0.947 -1.179 -1.367
C -0.918 -1.043 0.013
H -0.084 3.172 -0.027
H 0.414 3.623 1.610
H -1.204 4.072 1.001
H -0.031 -1.794 2.675
H 1.335 -0.668 2.545
H 2.437 -1.098 0.506
H 2.390 -1.360 -1.974
H -1.875 -1.192 -1.917
H -1.840 -0.923 0.564

SMILES: CC(=O)OOCc1ccc([N+](=O)[O-])cc1


10
C3H5NO
C 1.100 -1.013 0.467
O 0.247 -0.576 -0.580
C -0.270 0.673 -0.322
C -1.618 0.959 -0.698
N -1.519 0.756 0.544
H 1.521 -1.964 0.156
H 0.540 -1.143 1.393
H 1.909 -0.297 0.634
H 0.473 1.447 -0.162
H -2.381 1.160 -1.433

SMILES: CO[C@H]1C=N1